# Proton affinities (computed, gas phase, 298.15 K, from a machine-learned potential, ±0.5 kcal/mol)

## Nc1cnc(Cl)cn1

ion formed	atom	proton affinity (kcal/mol)
Nc1c[nH+]c(Cl)cn1	N	211.4
Nc1cnc(Cl)c[nH+]1	N	210.3
[NH3+]c1cnc(Cl)cn1	N	197.4

## NC(C=O)c1cscn1

ion formed	atom	proton affinity (kcal/mol)
[NH3+]C(C=O)c1cscn1	N	221.3
NC(C=O)c1csc[nH+]1	N	220.1

## C=CCC(=O)SCCO

ion formed	atom	proton affinity (kcal/mol)
C=CCC(=[OH+])SCCO	O	211.1
C=CCC(=O)[SH+]CCO	S	194.5